Calculated positions (Å) and forces (eV/Å, ±0.009), a distorted molecule. Atoms in the order of the SMILES, hydrogens last

## CC(=O)C[C@H]1CC[C@@H](N)C1=O

Energy above the relaxed shape: 6.836 eV

atom x y z Fx Fy Fz
C1 0.272 1.654 -3.000 3.277 -3.666 -1.524
C2 0.370 0.813 -1.683 -2.975 8.605 6.404
O3 0.195 1.642 -0.580 1.364 -3.718 -4.900
C4 0.270 -0.586 -1.401 1.502 1.061 -9.960
C5 -0.105 -1.137 -0.231 3.873 -2.565 7.593
C6 1.225 -0.969 0.971 -2.641 1.402 -2.841
C7 0.465 -1.157 2.237 0.118 2.566 1.666
C8 -0.906 -0.295 2.049 -1.890 -5.068 1.245
N9 -0.785 1.035 2.356 0.203 4.042 -0.609
C10 -1.331 -0.649 0.475 22.440 -6.512 13.900
O11 -2.142 -0.283 -0.028 -23.045 9.336 -12.931
H12 1.015 0.976 -3.754 -1.392 2.199 1.525
H13 0.618 2.724 -2.924 -0.506 -1.524 0.198
H14 -0.649 1.482 -3.550 -0.408 0.361 0.548
H15 -0.474 -0.831 -2.173 -0.757 -0.156 -0.267
H16 1.093 -0.863 -2.195 -0.280 -1.067 2.199
H17 -0.187 -2.199 -0.185 0.099 -1.018 -0.644
H18 1.610 0.087 0.904 -0.420 -1.104 -0.114
H19 1.976 -1.649 0.623 0.373 -0.534 0.355
H20 0.236 -2.165 2.502 -0.243 -0.768 -0.082
H21 1.155 -0.734 3.056 -1.490 -0.541 -0.689
H22 -1.789 -0.692 2.764 1.936 0.343 -1.534
H23 -0.085 1.468 1.723 -0.770 -0.076 0.531
H24 -1.666 1.640 2.298 1.634 -1.601 -0.073